Calculated positions (Å) and forces (eV/Å, ±0.009), one bond to hydrogen stretched or pressed. Atoms in the order of the SMILES, hydrogens last

molecule	bond	relaxed length (Å)	length (Å)	force on H, away from its neighbour (eV/Å)	energy above the relaxed shape (eV)
C[S@@](=O)CC(=O)/C=C(\O)S	C4–H15	1.09	1.20	-2.66	0.16

C[S@@](=O)CC(=O)/C=C(\O)S

Positions:
C1 -1.59 -0.72 1.73
S2 0.02 -1.47 1.98
O3 0.20 -2.48 0.91
C4 1.03 -0.01 1.52
C5 0.59 0.65 0.25
O6 0.02 1.76 0.32
C7 0.80 -0.04 -0.98
C8 0.36 0.55 -2.14
O9 -0.23 1.73 -2.17
S10 0.56 -0.24 -3.68
H11 -1.68 0.17 2.35
H12 -2.32 -1.47 2.02
H13 -1.71 -0.48 0.67
H14 0.97 0.70 2.35
H15 2.14 -0.46 1.43
H16 1.24 -1.02 -0.99
H17 -0.27 2.02 -1.21
H18 -0.03 0.75 -4.37

Forces:
C1 -0.01 0.03 -0.04
S2 0.10 -0.07 -0.04
O3 -0.03 0.03 0.04
C4 2.23 -0.91 -0.17
C5 0.07 -0.02 -0.07
O6 0.02 -0.03 0.04
C7 -0.01 0.01 0.01
C8 -0.01 0.00 -0.01
O9 0.01 -0.01 -0.01
S10 0.00 -0.01 0.01
H11 0.00 0.00 0.00
H12 0.00 -0.01 0.00
H13 0.00 -0.01 0.03
H14 0.07 -0.02 0.02
H15 -2.46 1.00 0.20
H16 0.00 0.00 0.00
H17 0.00 0.00 0.00
H18 0.00 0.01 0.00